## Bond lengths and angles (calculated, gas phase, atoms numbered as in the SMILES, hydrogens last)

### O=[N+]([O-])[C@@H]1O[C@H]1CCO

bond,length (Å)
O1=N2,1.216
N2-O3,1.222
N2-C4,1.488
C4-O5,1.391
O5-C6,1.439
C6-C7,1.503
C7-C8,1.513
C8-O9,1.424
C6-C4,1.459

angle,value (degrees)
O1-N2-O3,126.3
O1-N2-C4,118.3
O3-N2-C4,115.4
N2-C4-O5,114.7
N2-C4-C6,117.1
O5-C4-C6,60.6
C4-O5-C6,62.0
O5-C6-C7,117.5
O5-C6-C4,57.4
C7-C6-C4,123.8
C6-C7-C8,115.4
C7-C8-O9,108.3

### COc1ccc(-c2cccc(CCl)c2)cc1

bond,length (Å)
C1-O2,1.414
O2-C3,1.359
C3:C4,1.396
C4:C5,1.382
C5:C6,1.401
C6-C7,1.477
C7:C8,1.398
C8:C9,1.389
C9:C10,1.390
C10:C11,1.392
C11-C12,1.493
C12-Cl13,1.800
C11:C14,1.392
C6:C15,1.392
C15:C16,1.393
C16:C3,1.391
C14:C7,1.395

angle,value (degrees)
C1-O2-C3,116.8
O2-C3-C4,115.8
O2-C3-C16,124.5
C4-C3-C16,119.6
C3-C4-C5,120.1
C4-C5-C6,121.2
C5-C6-C7,121.1
C5-C6-C15,117.9
C7-C6-C15,121.0
C6-C7-C8,120.9
C6-C7-C14,120.7
C8-C7-C14,118.4
C7-C8-C9,120.7
C8-C9-C10,120.2

### C#C[C@@H]1[C@@H]2CC[C@@](CCO)(OCC(N)=O)C[C@H]2C[C@@H]1Cl

bond,length (Å)
C1#C2,1.206
C2-C3,1.461
C3-C4,1.537
C4-C5,1.515
C5-C6,1.529
C6-C7,1.532
C7-C8,1.537
C8-C9,1.523
C9-O10,1.422
C7-O11,1.437
O11-C12,1.410
C12-C13,1.518
C13-N14,1.349
C13=O15,1.216
C7-C16,1.537
C16-C17,1.518
C17-C18,1.535
C18-C19,1.546
C19-Cl20,1.780
C19-C3,1.547
C17-C4,1.526

angle,value (degrees)
C1-C2-C3,178.8
C2-C3-C4,111.8
C2-C3-C19,113.5
C4-C3-C19,99.4
C3-C4-C5,120.2
C3-C4-C17,102.1
C5-C4-C17,111.4
C4-C5-C6,108.6
C5-C6-C7,113.8
C6-C7-C8,112.8
C6-C7-O11,103.1
C6-C7-C16,110.2
C8-C7-O11,109.9
C8-C7-C16,110.4